Calculated conformers (isolated molecules, atoms numbered as in the SMILES, hydrogens last, ±0.1 kcal/mol)

**C#C[C@H]1CSC[C@@]1(O)C(=O)CN**

conformer: shape, ΔE (kcal/mol)
1: C6-C7-O8-H19 120°; C6-C7-C9-O10 -116°; C7-C9-C11-N12 -170°; C9-C11-N12-H22 -51°; hydrogen bond O8-H···O10 1.91 Å, 0.00
2: C6-C7-O8-H19 145°; C6-C7-C9-O10 -144°; C7-C9-C11-N12 164°; C9-C11-N12-H22 36°; hydrogen bond O8-H···O10 1.98 Å, 1.23
3: C6-C7-O8-H19 88°; C6-C7-C9-O10 43°; C7-C9-C11-N12 65°; C9-C11-N12-H22 74°; hydrogen bond O8-H···N12 1.94 Å, 1.39

**C#C[C@H]1CSCC[C@@H](C(=O)c2ccccc2)C1**

1: C7-C8-C9-O10 19°; C8-C9-C11-C12 -173°, 0.00
2: C7-C8-C9-O10 17°; C8-C9-C11-C12 -175°, 0.65
3: C7-C8-C9-O10 20°; C8-C9-C11-C12 -175°, 1.20
4: C7-C8-C9-O10 105°; C8-C9-C11-C12 -7°, 1.29
5: C7-C8-C9-O10 94°; C8-C9-C11-C12 1°, 2.59

**C#C[C@H]1CSCC[C@](N)(N(C)C)[C@@H]1OC**

1: C7-C8-N9-H24 176°; C7-C8-N10-C11 50°; C8-C13-O14-C15 111°, 0.00
2: C7-C8-N9-H24 36°; C7-C8-N10-C11 51°; C8-C13-O14-C15 116°; hydrogen bond N9-H···O14 2.15 Å, 0.89
3: C7-C8-N9-H24 172°; C7-C8-N10-C11 55°; C8-C13-O14-C15 142°, 2.71
4: C7-C8-N9-H24 175°; C7-C8-N10-C11 60°; C8-C13-O14-C15 145°, 4.14
5: C7-C8-N9-H24 -51°; C7-C8-N10-C11 -68°; C8-C13-O14-C15 153°, 5.38

**C#C[C@H]1CSCC[C@@](N)(N(C)C)[C@H]1OC**

1: C7-C8-N9-H24 67°; C7-C8-N10-C11 -175°; C8-C13-O14-C15 -155°, 0.00
2: C7-C8-N9-H24 71°; C7-C8-N10-C11 42°; C8-C13-O14-C15 -154°, 0.40
3: C7-C8-N9-H24 -16°; C7-C8-N10-C11 -49°; C8-C13-O14-C15 -154°, 0.70
4: C7-C8-N9-H24 -50°; C7-C8-N10-C11 76°; C8-C13-O14-C15 -150°, 1.15
5: C7-C8-N9-H24 -157°; C7-C8-N10-C11 -51°; C8-C13-O14-C15 -161°; hydrogen bond N9-H···O14 2.19 Å, 1.38

**C#C[C@H]1CSCC[C@@](N)(N(C)C)[C@@H]1OC**

1: C7-C8-N9-H24 -69°; C7-C8-N10-C11 174°; C8-C13-O14-C15 152°, 0.00
2: C7-C8-N9-H24 -172°; C7-C8-N10-C11 -165°; C8-C13-O14-C15 133°, 3.38
3: C7-C8-N9-H24 67°; C7-C8-N10-C11 -166°; C8-C13-O14-C15 130°, 3.47
4: C7-C8-N9-H24 174°; C7-C8-N10-C11 51°; C8-C13-O14-C15 120°, 3.66
5: C7-C8-N9-H24 -173°; C7-C8-N10-C11 -71°; C8-C13-O14-C15 104°, 3.93

**C#C[C@H]1CSSC[C@H]([C@H](OC2CCCC2)S(=O)(=O)NC(F)(F)F)C1**

1: C7-C8-C9-O10 53°; C8-C9-O10-C11 89°; C9-O10-C11-C12 155°; C8-C9-S16-O17 61°; C9-S16-N19-C20 73°, 0.00
2: C7-C8-C9-O10 -72°; C8-C9-O10-C11 153°; C9-O10-C11-C12 -174°; C8-C9-S16-O17 -167°; C9-S16-N19-C20 113°, 0.50
3: C7-C8-C9-O10 -159°; C8-C9-O10-C11 140°; C9-O10-C11-C12 -82°; C8-C9-S16-O17 -171°; C9-S16-N19-C20 -71°, 0.89
4: C7-C8-C9-O10 -77°; C8-C9-O10-C11 156°; C9-O10-C11-C12 -134°; C8-C9-S16-O17 64°; C9-S16-N19-C20 -91°, 1.11